## Computed geometry (gas phase, Å, at the energy minimum)

42
C13H25FNPS
C 2.105 0.522 -0.444
H 3.966 1.595 -0.564
C -0.146 -0.609 -0.255
H 3.550 -1.039 -0.787
C 1.683 -1.687 -1.666
C 0.691 -1.884 -0.527
H -0.733 3.127 1.375
H 2.643 2.575 0.058
H -1.046 2.032 -0.740
H -2.538 -1.295 -3.202
H -0.327 1.372 3.689
C 2.701 -0.600 -1.314
H -1.027 -2.113 -2.776
H 0.521 2.807 -0.684
H 1.148 -1.418 -2.577
P -1.880 -0.636 -0.983
C -1.569 -1.168 -2.718
H -1.889 -0.567 3.904
C -0.051 1.965 -0.294
C -0.247 2.167 1.192
H 2.190 -2.629 -1.875
C -1.089 1.096 1.848
H 2.193 0.242 0.608
H -2.660 -2.154 0.742
N -1.237 1.371 3.247
H -1.024 -0.403 -3.268
H 0.037 -2.732 -0.727
C -2.162 0.492 3.948
C 0.604 0.656 -0.753
H -2.075 1.109 1.378
H 1.254 -2.141 0.376
S -0.338 -0.563 1.567
H 0.513 0.667 -1.848
F 0.985 2.229 1.848
C -2.569 -2.209 -0.340
H -2.217 0.796 4.990
H 2.734 2.194 -1.670
H -3.154 0.604 3.511
H -3.566 -2.325 -0.765
C 2.899 1.803 -0.663
H 3.098 -0.164 -2.235
H -1.975 -3.084 -0.607
SMILES: CN[C@@H]1S[C@]2(P(C)C)CCC[C@@H](C)[C@@H]2C[C@@H]1F

42
C13H25FNPS
H 2.158 -1.837 -1.528
H -1.303 -0.279 1.660
C -2.279 1.037 -0.833
H 0.283 2.310 2.009
C -2.028 1.399 -2.300
S 1.757 0.542 0.128
H -2.815 -1.042 -1.236
H -3.306 -0.475 0.353
F -0.170 1.125 3.568
H -4.180 0.067 -1.074
C 0.091 1.251 2.195
H 1.051 -2.065 -2.908
H -1.268 -0.498 -3.014
H 0.329 -3.564 0.600
C 0.404 -2.485 0.744
H -0.541 2.018 -0.174
H 1.168 0.113 -2.643
C -0.938 0.999 -0.069
H 1.287 -3.367 -1.748
N 2.470 1.012 2.623
C 3.584 0.081 2.744
H -2.960 1.318 -2.862
C 1.218 -2.285 -1.856
C -0.941 0.543 -2.944
C 1.342 0.456 1.908
C -1.119 0.771 1.428
H 2.147 1.277 3.544
H 4.007 -0.111 1.759
H -2.818 1.878 -0.382
H -0.223 -2.224 1.594
H 1.444 -2.232 0.951
C 0.356 0.639 -2.144
H 3.296 -0.881 3.185
H 1.151 -0.585 2.187
C -3.189 -0.180 -0.690
H 0.656 1.689 -2.080
H -1.713 2.445 -2.356
C 0.175 0.125 -0.699
H 4.358 0.531 3.361
P -0.196 -1.732 -0.820
H -1.985 1.335 1.780
H -0.759 0.885 -3.963
SMILES: CN[C@@H]1S[C@]2(P(C)C)CCC[C@@H](C)[C@H]2C[C@H]1F

22
C10H10ClN
C 1.759 -0.255 -0.076
H -1.855 -3.197 -0.102
H -0.656 1.045 -0.640
C -1.724 -2.043 1.703
H 2.296 1.447 -1.368
H -2.603 -2.486 2.148
H 0.156 -2.186 -1.113
N -1.143 3.135 -2.055
C -0.168 -1.874 -0.128
H 2.479 0.029 0.696
C 0.041 2.670 -1.901
H 0.913 3.131 -2.361
C 0.559 -0.901 0.556
H 0.684 0.250 2.361
Cl -1.181 4.545 -3.056
H -1.326 -0.759 3.377
C -1.302 -2.443 0.440
C 0.227 1.485 -1.085
C 0.128 -0.507 1.822
C -1.006 -1.073 2.394
C 1.445 0.963 -0.897
H 2.278 -0.975 -0.715
SMILES: Cl/N=C/C=C/Cc1ccccc1

24
C6H13N3O2
N 0.432 0.792 -1.463
C -0.574 1.157 1.530
O 2.352 -2.583 0.425
H -0.076 2.099 1.764
H -0.123 2.667 -0.837
H 0.363 -1.949 1.662
O 2.658 -1.007 -1.026
H -1.322 1.842 -1.807
H -2.134 2.102 0.438
C 0.442 -1.542 -0.416
H 0.082 -2.547 -0.647
N 0.462 0.131 1.410
C -1.391 1.321 0.259
H -1.003 -0.693 -1.717
H 0.539 -1.029 -2.468
H -1.266 0.940 2.356
C -0.018 -1.178 0.994
C -0.603 1.700 -0.995
C 0.077 -0.610 -1.573
N 1.946 -1.721 -0.341
H 0.959 0.052 2.283
H -1.967 0.413 0.068
H 1.274 0.890 -0.919
H -1.109 -1.246 1.020
SMILES: O=[N+]([O-])C1CNCCCNC1

15
C5H8OS
H 3.506 0.007 -1.766
H -0.994 0.308 1.877
C -1.152 0.177 0.813
H 0.502 1.289 0.032
H -3.331 0.001 2.437
H -2.517 -0.210 -0.737
H 1.886 0.895 -1.752
H 2.830 -1.428 0.055
S -3.864 -0.197 1.226
C -2.369 -0.069 0.327
C 2.167 -0.669 -0.333
H -0.225 0.147 -1.114
O 0.993 -0.681 0.339
C 0.044 0.299 -0.065
C 2.524 0.131 -1.340
SMILES: C=COC/C=C/S

23
C10H11NO
N -0.387 -1.200 -0.624
C 0.783 3.945 -2.352
C -0.099 0.014 -0.918
H -2.110 -2.756 0.519
H -0.318 -2.763 4.421
H 0.986 4.625 -1.532
H -0.297 -0.273 -3.062
H 1.487 -1.297 3.574
C 0.684 -1.602 2.918
C 0.679 -1.173 1.595
C -0.344 -1.575 0.732
H 0.125 0.756 -0.148
H 1.482 -0.554 1.219
C -1.341 -2.840 2.531
O 0.511 2.679 -1.771
H -0.078 4.303 -2.917
H -2.124 -3.492 2.890
C 0.217 1.710 -2.665
C -0.073 0.453 -2.296
H 1.654 3.891 -3.006
H 0.233 2.006 -3.708
C -0.327 -2.428 3.393
C -1.342 -2.430 1.205
SMILES: CO/C=C\C=N\c1ccccc1